# Binding of pairs of molecules (calculated, isolated molecules, best geometry found, against the relaxed molecules far apart, machine-learned potential, ±0.4 kJ/mol)

pair: energy gained on contact (kJ/mol)
C=NCC#N with CC: 8.8
CC=C=C[SiH3] with CS: 13.8
C#CC=S with Fc1ccccc1: 14.8
NC1C=C1 with Fc1ccccc1: 15.3
C=C(C)COC with COC: 16.0
CP(C)CC#N with FC(F)F: 19.0
C#C/C=C/C#N with COC=O: 22.6
C[N+](C)(C)C with O: 42.2